Tautomeric equilibria (calculated, gas phase, 298.15 K, ±4 kJ/mol):

tautomer A: tautomer B, ΔH (A to B) (kJ/mol), ΔG (A to B) (kJ/mol), B at equilibrium (%)
NS(=O)(=O)C1CCC(CCO)C1Nc1nc(C(=O)CBr)n[nH]1: NS(=O)(=O)C1CCC(CCO)C1NC1=NC(C(=O)CBr)N=N1, 100, 102, <1
NS(=O)(=O)C1CCC(CCO)C1Nc1nc(C(=O)CBr)n[nH]1: NS(=O)(=O)C1CCC(CCO)C1N=c1nc(C(O)=CBr)[nH][nH]1, 117, 118, <1
NS(=O)(=O)C1CCC(CCO)C1Nc1nc(C(=O)CBr)n[nH]1: NS(=O)(=O)C1CCC(CCO)C1NC1=NC(=C(O)CBr)N=N1, 77, 76, <1
NS(=O)(=O)C1CCC(CCO)C1Nc1nc(C(=O)CBr)n[nH]1: NS(=O)(=O)C1CCC(CCO)C1Nc1nc(C(O)=CBr)n[nH]1, 36, 34, <1